**Bond lengths and angles (computed, isolated molecules, atoms numbered as in the SMILES, hydrogens last)**

OCCc1ccncc1O:

bond,length (Å)
O1-C2,1.430
C2-C3,1.518
C3-C4,1.505
C4:C5,1.394
C5:C6,1.386
C6:N7,1.336
N7:C8,1.330
C8:C9,1.396
C9-O10,1.357
C9:C4,1.397

angle,value (degrees)
O1-C2-C3,107.8
C2-C3-C4,114.4
C3-C4-C5,120.8
C3-C4-C9,122.6
C5-C4-C9,116.6
C4-C5-C6,120.3
C5-C6-N7,123.0
C6-N7-C8,117.1
N7-C8-C9,124.0
C8-C9-O10,117.5
C8-C9-C4,119.0
O10-C9-C4,123.5

OCCc1ccns1:

bond,length (Å)
O1-C2,1.413
C2-C3,1.528
C3-C4,1.495
C4:C5,1.373
C5:C6,1.417
C6:N7,1.319
N7:S8,1.646
S8:C4,1.708

angle,value (degrees)
O1-C2-C3,112.3
C2-C3-C4,111.4
C3-C4-C5,128.6
C3-C4-S8,123.5
C5-C4-S8,107.8
C4-C5-C6,110.8
C5-C6-N7,116.6
C6-N7-S8,108.6
N7-S8-C4,96.2